## Computed effects of one substituent (gas phase, 298.15 K, ±2 kJ/mol)

### Bond dissociation enthalpy

substituent	molecule	product	bond dissociation enthalpy (kJ/mol)
tert-butyl	CSCC(=O)N(C)CC(C)(C)C	CSC[C]=O + C[N]CC(C)(C)C	379
carbamoyl	CSCC(=O)N(C)CC(N)=O	CSC[C]=O + C[N]CC(N)=O	379
methylsulfinyl	CSCC(=O)N(C)CS(C)=O	CSC[C]=O + C[N]CS(C)=O	382
cyclopropyl	CSCC(=O)N(C)CC1CC1	CSC[C]=O + C[N]CC1CC1	383
cyano	CSCC(=O)N(C)CC#N	CSC[C]=O + C[N]CC#N	384
acetoxy	CSCC(=O)N(C)COC(C)=O	CSC[C]=O + C[N]COC(C)=O	384
dimethylamino	CSCC(=O)N(C)CN(C)C	CSC[C]=O + C[N]CN(C)C	385
formyl	CSCC(=O)N(C)CC=O	CSC[C]=O + C[N]CC=O	386
acetyl	CSCC(=O)N(C)CC(C)=O	CSC[C]=O + C[N]CC(C)=O	388
methoxy	COCN(C)C(=O)CSC	C[N]COC + CSC[C]=O	388
acetamido	CSCC(=O)N(C)CNC(C)=O	CSC[C]=O + C[N]CNC(C)=O	392
methoxycarbonyl	COC(=O)CN(C)C(=O)CSC	C[N]CC(=O)OC + CSC[C]=O	395

substituent	molecule	product	bond dissociation enthalpy (kJ/mol)
vinyl	C=Cc1cccc(Cc2ccccc2)c1	C=Cc1[c]c(Cc2ccccc2)ccc1 + [H]	469
cyclopropyl	c1ccc(Cc2cccc(C3CC3)c2)cc1	[c]1c(Cc2ccccc2)cccc1C1CC1 + [H]	470
methylthio	CSc1cccc(Cc2ccccc2)c1	CSc1[c]c(Cc2ccccc2)ccc1 + [H]	470
methyl	Cc1cccc(Cc2ccccc2)c1	Cc1[c]c(Cc2ccccc2)ccc1 + [H]	471
ethyl	CCc1cccc(Cc2ccccc2)c1	CCc1[c]c(Cc2ccccc2)ccc1 + [H]	471
mercapto	Sc1cccc(Cc2ccccc2)c1	Sc1[c]c(Cc2ccccc2)ccc1 + [H]	472
acetoxy	CC(=O)Oc1cccc(Cc2ccccc2)c1	CC(=O)Oc1[c]c(Cc2ccccc2)ccc1 + [H]	474
amino	Nc1cccc(Cc2ccccc2)c1	Nc1[c]c(Cc2ccccc2)ccc1 + [H]	474
formyl	O=Cc1cccc(Cc2ccccc2)c1	O=Cc1[c]c(Cc2ccccc2)ccc1 + [H]	475
hydroxy	Oc1cccc(Cc2ccccc2)c1	Oc1[c]c(Cc2ccccc2)ccc1 + [H]	475
trifluoromethyl	FC(F)(F)c1cccc(Cc2ccccc2)c1	FC(F)(F)c1[c]c(Cc2ccccc2)ccc1 + [H]	477
chloro	Clc1cccc(Cc2ccccc2)c1	Clc1[c]c(Cc2ccccc2)ccc1 + [H]	478

### Proton affinity

substituent	molecule	product	proton affinity (kJ/mol)
hydroxy	O=C(CS)SCO	O=C(CS)[SH+]CO	771
fluoromethyl	O=C(CS)SCCF	O=C(CS)[SH+]CCF	786
H	CSC(=O)CS	C[SH+]C(=O)CS	788
ethyl	CCCSC(=O)CS	CCC[SH+]C(=O)CS	799
2-thienyl	O=C(CS)SCc1cccs1	O=C(CS)[SH+]Cc1cccs1	799
methoxymethyl	COCCSC(=O)CS	COCC[SH+]C(=O)CS	809
carboxymethyl	O=C(O)CCSC(=O)CS	O=C(O)CC[SH+]C(=O)CS	820